# Vibrations of CS(=O)(=O)/C=C/C=C\C=C/C=O, C8H10O3S, computed (isolated molecules, harmonic)

Frequencies (harmonic, cm-1): 26, 46, 58, 96, 126, 148, 178, 192, 218, 277, 311, 322, 332, 387, 423, 459, 517, 540, 577, 721, 742, 776, 816, 836, 860, 970, 976, 978, 985, 1004, 1012, 1024, 1097, 1168, 1175, 1221, 1251, 1283, 1323, 1353, 1379, 1385, 1437, 1461, 1462, 1470, 1594, 1656, 1669, 1734, 2968, 3060, 3164, 3167, 3175, 3177, 3188, 3192, 3197, 3203
Zero-point energy: 105.1 kcal/mol
Entropy at 298.15 K (vibrations below 60 cm^-1 counted as 60): 481.1 J/(mol K)
Rotational constants (GHz): 2.880, 0.231, 0.225